# Isomers (computed, isolated molecules, 298.15 K)

## C8H13FO (±0.8 kJ/mol)

| isomer | enthalpy above the lowest of these (kJ/mol) |
| --- | --- |
| CC(=O)[C@@H]1CC[C@H](F)CC1 | 1 |
| CC(=O)[C@@H]1CC[C@@H](F)CC1 | 0 |

## C3H6ClNSi (±1.2 kJ/mol)

| isomer | enthalpy above the lowest of these (kJ/mol) |
| --- | --- |
| N#C[C@H](Cl)C[SiH3] | 54 |
| N#C[C@H]([SiH3])CCl | 41 |
| N#CC[SiH2]CCl | 0 |

## C6H9NO3S (±2 kJ/mol)

| isomer | enthalpy above the lowest of these (kJ/mol) |
| --- | --- |
| COC(=O)/C=C/C=N/[S@](C)=O | 162 |
| CSCOC(=O)/C=C/C(N)=O | 28 |
| CC(=O)NCOC(=O)/C=C\S | 0 |

## C12H11NOS (±1 kJ/mol)

| isomer | enthalpy above the lowest of these (kJ/mol) |
| --- | --- |
| C=C[C@H](S/C=C/O)c1ccc(C#N)cc1 | 15 |
| C=C[C@H](S/C=C\O)c1ccc(C#N)cc1 | 0 |

## C15H23FN2O3 (±1.3 kJ/mol)

| isomer | enthalpy above the lowest of these (kJ/mol) |
| --- | --- |
| C=CCC(=O)N[C@]1(F)C[C@H]2C[C@@H](C(N)=O)[C@@H](OCC)C[C@@H]21 | 24 |
| C=CCC(=O)N[C@]1(F)C[C@H]2C[C@@H](C(N)=O)[C@H](OCC)C[C@@H]21 | 24 |
| C=CCC(=O)N[C@]1(F)C[C@@H]2C[C@H](C(N)=O)[C@H](OCC)C[C@H]21 | 23 |
| C=CCC(=O)N[C@]1(F)C[C@H]2C[C@@H](C(N)=O)[C@@H](OCC)C[C@H]21 | 0 |

## C10H11NO2S (±3 kJ/mol)

| isomer | enthalpy above the lowest of these (kJ/mol) |
| --- | --- |
| CSc1cccc(/C=C/C[N+](=O)[O-])c1 | 355 |
| C[S@](=O)/C=C/c1cccc(C(N)=O)c1 | 109 |
| CS(=O)(=O)c1cccc(CCC#N)c1 | 94 |
| CS(=O)(=O)Cc1cccc(CC#N)c1 | 89 |
| CS(=O)(=O)CCc1cccc(C#N)c1 | 87 |
| CSCC(=O)Nc1cccc(C=O)c1 | 26 |
| CC(=O)CC(=O)Nc1cccc(S)c1 | 2 |
| CC(=O)c1cccc(NC(=O)CS)c1 | 0 |

## C11H13NO2 (±1 kJ/mol)

| isomer | enthalpy above the lowest of these (kJ/mol) |
| --- | --- |
| O=[N+]([O-])[C@H]1CC[C@H](c2ccccc2)C1 | 1 |
| O=[N+]([O-])[C@H]1CC[C@@H](c2ccccc2)C1 | 0 |

## C6H11P (±1.4 kJ/mol)

| isomer | enthalpy above the lowest of these (kJ/mol) |
| --- | --- |
| CC1=C[C@H]1P(C)C | 87 |
| CP(C)[C@@H]1[C@H]2C[C@H]21 | 73 |
| CP(C)C1=CCC1 | 0 |